Conformers of C=C(NC)[C@H]1CNCC[C@]2(Br)CN(B(O)O)CC[C@H]12 (computed, gas phase, atoms numbered as in the SMILES, hydrogens last, ±0.004 eV):

conformer	shape	energy above the lowest (eV)
1	C1-C2-N3-C4 -9°; C1-C2-C5-C6 123°; C12-N13-B14-O15 3°; N13-B14-O15-H36 21°; N13-B14-O16-H37 -176°; C9 on C10 equatorial; Br11 on C10 axial; B14 on N13 axial; C5 on C19 axial	0.000
2	C1-C2-N3-C4 -12°; C1-C2-C5-C6 -58°; C12-N13-B14-O15 -7°; N13-B14-O15-H36 176°; N13-B14-O16-H37 178°; C9 on C10 equatorial; Br11 on C10 axial; B14 on N13 equatorial; C5 on C19 axial	0.138
3	C1-C2-N3-C4 11°; C1-C2-C5-C6 -52°; C12-N13-B14-O15 -7°; N13-B14-O15-H36 178°; N13-B14-O16-H37 -5°; C9 on C10 equatorial; Br11 on C10 axial; B14 on N13 equatorial; C5 on C19 axial	0.153
4	C1-C2-N3-C4 -11°; C1-C2-C5-C6 -83°; C12-N13-B14-O15 175°; N13-B14-O15-H36 177°; N13-B14-O16-H37 174°	0.186
5	C1-C2-N3-C4 -11°; C1-C2-C5-C6 -75°; C12-N13-B14-O15 -175°; N13-B14-O15-H36 -178°; N13-B14-O16-H37 -180°	0.266